Tautomeric equilibria, calculated (isolated molecules, 298.15 K, from a machine-learned potential, ±0.3 kcal/mol)

tautomer A,tautomer B,ΔH (A to B) (kcal/mol),ΔG (A to B) (kcal/mol),B at equilibrium (%)
Nc1nc(CO)cs1,N=c1[nH]c(CO)cs1,9.0,8.9,<1
Nc1nc(Cl)cs1,N=c1[nH]c(Cl)cs1,10.4,10.1,<1
Nc1nc(F)cs1,N=c1[nH]c(F)cs1,12.4,12.0,<1
Nc1nc(O)cs1,N=C1N=C(O)CS1,3.0,3.2,<1
Nc1nc(O)cs1,N=C1NC(=O)CS1,-9.2,-9.3,>99
Nc1nc(O)cs1,NC1=NC(=O)CS1,-8.8,-9.7,>99
Nc1nc(O)cs1,N=c1[nH]c(O)cs1,12.4,12.0,<1
Nc1nc(S)cs1,N=C1N=C(S)CS1,7.5,8.3,<1
Nc1nc(S)cs1,N=c1[nH]c(S)cs1,11.6,12.1,<1
Nc1nc(S)cs1,N=C1NC(=S)CS1,-1.2,-0.3,61
Nc1nc(S)cs1,NC1=NC(=S)CS1,0.3,0.7,24
Nc1nccs1,N=c1[nH]ccs1,8.8,8.6,<1
O=C(O)c1csc(O)n1,O=C(O)c1csc(=O)[nH]1,-9.5,-9.7,>99
O=C(O)c1csc(S)n1,O=C(O)c1csc(=S)[nH]1,-3.4,-3.0,>99
O=C(O)c1nc(O)cs1,O=C1CSC(C(=O)O)=N1,3.2,2.7,<1
O=Cc1csc(S)n1,O=Cc1csc(=S)[nH]1,-3.8,-3.1,>99
O=Cc1nc(S)cs1,O=CC1=NC(=S)CS1,12.6,12.9,<1
O=[N+]([O-])c1csc(S)n1,O=[N+]([O-])c1csc(=S)[nH]1,-1.7,-1.0,85